# Geometry and vibrations, calculated (gas phase, Å, at the energy minimum)

## CSCOC(=O)CC(=O)O, C5H8O4S

Vibrational wavenumbers, cm⁻¹: 32, 49, 65, 82, 105, 174, 194, 223, 323, 342, 383, 458, 523, 584, 653, 659, 716, 764, 794, 859, 910, 926, 979, 990, 1014, 1053, 1161, 1187, 1267, 1301, 1323, 1363, 1376, 1412, 1456, 1465, 1476, 1498, 1804, 1826, 3054, 3091, 3096, 3149, 3150, 3160, 3167, 3770
Zero-point energy: 355 kJ/mol
Entropy at 298.15 K (vibrations below 60 cm^-1 counted as 60): 445.5 J/(mol K)
Rotational constants (GHz): 1.950, 0.669, 0.595

18
C5H8O4S
C 0.677 -0.239 -2.460
S 1.120 -1.846 -1.771
C -0.247 -2.094 -0.654
O -0.167 -1.261 0.518
C -0.980 -0.193 0.552
O -1.812 0.075 -0.272
C -0.696 0.638 1.776
C 0.440 1.591 1.506
O 0.998 1.736 0.453
O 0.755 2.286 2.613
H 1.419 -0.023 -3.225
H 0.715 0.532 -1.695
H -0.310 -0.278 -2.914
H -0.183 -3.118 -0.298
H -1.196 -1.915 -1.150
H -0.428 0.010 2.623
H -1.580 1.218 2.031
H 1.475 2.881 2.368

## CC(=O)N[C@@H]1CC[C@@H](C(C)(C)C)C1, C11H21NO

Vibrational wavenumbers, cm⁻¹: 31, 38, 48, 71, 103, 118, 208, 220, 254, 260, 270, 281, 306, 335, 358, 376, 384, 389, 454, 471, 494, 554, 605, 635, 680, 734, 846, 860, 912, 937, 948, 950, 958, 960, 974, 1007, 1015, 1028, 1032, 1040, 1059, 1112, 1139, 1144, 1162, 1229, 1240, 1249, 1261, 1279, 1291, 1296, 1319, 1334, 1342, 1355, 1377, 1398, 1402, 1405, 1414, 1431, 1480, 1484, 1491, 1492, 1494, 1495, 1500, 1514, 1514, 1520, 1525, 1547, 1740, 3016, 3021, 3022, 3026, 3032, 3047, 3055, 3056, 3064, 3094, 3098, 3099, 3102, 3107, 3108, 3110, 3112, 3126, 3142, 3146, 3652
Zero-point energy: 810 kJ/mol
Entropy at 298.15 K (vibrations below 60 cm^-1 counted as 60): 506.6 J/(mol K)
Rotational constants (GHz): 1.569, 0.407, 0.363

34
C11H21NO
C -3.295 2.404 -2.689
C -2.132 2.045 -1.798
O -1.760 2.777 -0.895
N -1.515 0.868 -2.072
C -0.404 0.395 -1.275
C 0.397 -0.704 -1.953
C 1.287 -1.197 -0.814
C 0.400 -1.137 0.456
C 1.144 -0.700 1.734
C 1.625 0.749 1.654
C 2.347 -1.618 1.954
C 0.203 -0.844 2.930
C -0.797 -0.237 0.063
H -4.170 2.571 -2.066
H -3.065 3.339 -3.196
H -3.520 1.640 -3.431
H -1.895 0.268 -2.781
H 0.241 1.255 -1.085
H -0.282 -1.500 -2.276
H 0.955 -0.358 -2.822
H 2.137 -0.521 -0.715
H 1.688 -2.193 -0.990
H 0.025 -2.144 0.657
H 0.800 1.443 1.493
H 2.113 1.027 2.589
H 2.350 0.894 0.853
H 2.033 -2.662 1.998
H 2.843 -1.375 2.895
H 3.081 -1.517 1.155
H -0.674 -0.205 2.832
H 0.715 -0.569 3.854
H -0.139 -1.876 3.029
H -1.042 0.521 0.802
H -1.693 -0.841 -0.092

## CC(=O)N[C@@H]1CC[C@H](C(C)(C)C)C1, C11H21NO

Vibrational wavenumbers, cm⁻¹: 38, 51, 55, 76, 108, 161, 194, 228, 234, 275, 282, 299, 314, 348, 357, 379, 393, 410, 452, 454, 504, 572, 622, 644, 715, 752, 835, 869, 890, 929, 946, 946, 951, 960, 992, 1001, 1006, 1024, 1038, 1045, 1059, 1075, 1101, 1124, 1160, 1212, 1236, 1254, 1264, 1277, 1294, 1297, 1316, 1334, 1342, 1355, 1377, 1393, 1400, 1402, 1409, 1428, 1480, 1484, 1491, 1492, 1494, 1496, 1499, 1509, 1514, 1518, 1526, 1547, 1742, 3016, 3022, 3023, 3028, 3041, 3050, 3055, 3063, 3094, 3097, 3097, 3100, 3103, 3104, 3107, 3110, 3110, 3124, 3139, 3147, 3656
Zero-point energy: 811 kJ/mol
Entropy at 298.15 K (vibrations below 60 cm^-1 counted as 60): 501.2 J/(mol K)
Rotational constants (GHz): 1.480, 0.441, 0.406

34
C11H21NO
C 2.804 2.036 2.333
C 2.030 2.409 1.092
O 1.928 3.566 0.717
N 1.469 1.377 0.413
C 0.684 1.593 -0.793
C -0.718 2.099 -0.455
C -1.426 0.835 0.024
C -0.948 -0.260 -0.950
C -0.942 -1.694 -0.387
C -0.610 -2.669 -1.517
C -2.336 -2.021 0.148
C 0.074 -1.880 0.741
C 0.416 0.254 -1.489
H 2.739 0.977 2.576
H 3.847 2.306 2.185
H 2.424 2.623 3.165
H 1.553 0.448 0.784
H 1.234 2.296 -1.417
H -0.696 2.909 0.271
H -1.187 2.470 -1.369
H -1.111 0.610 1.045
H -2.510 0.932 0.035
H -1.651 -0.276 -1.789
H -1.339 -2.582 -2.324
H 0.379 -2.476 -1.934
H -0.626 -3.699 -1.157
H -2.595 -1.389 0.997
H -2.387 -3.061 0.475
H -3.090 -1.873 -0.627
H 1.099 -1.746 0.389
H -0.108 -1.192 1.567
H 0.005 -2.893 1.139
H 0.360 0.416 -2.564
H 1.235 -0.446 -1.324

## C=C[C@@H](C)COC, C6H12O

Vibrational wavenumbers, cm⁻¹: 69, 98, 100, 177, 225, 239, 293, 330, 375, 425, 536, 685, 857, 935, 939, 957, 999, 1004, 1023, 1131, 1164, 1178, 1192, 1207, 1237, 1277, 1306, 1323, 1363, 1404, 1424, 1464, 1481, 1500, 1501, 1510, 1512, 1527, 1694, 2960, 2993, 3008, 3034, 3047, 3050, 3110, 3129, 3138, 3139, 3145, 3236
Zero-point energy: 447 kJ/mol
Entropy at 298.15 K (vibrations below 60 cm^-1 counted as 60): 384.4 J/(mol K)
Rotational constants (GHz): 5.247, 1.333, 1.147

19
C6H12O
C 2.105 2.073 0.381
C 1.122 1.285 0.813
C 0.726 -0.013 0.178
C 0.851 -1.166 1.171
C -0.697 0.098 -0.347
O -1.050 -1.106 -0.990
C -2.367 -1.061 -1.482
H 2.692 1.810 -0.489
H 2.350 2.996 0.886
H 0.558 1.578 1.694
H 1.381 -0.200 -0.676
H 0.541 -2.102 0.713
H 0.216 -0.986 2.042
H 1.878 -1.263 1.518
H -1.387 0.295 0.486
H -0.774 0.936 -1.050
H -3.088 -0.928 -0.669
H -2.562 -2.005 -1.981
H -2.495 -0.242 -2.198

## Cc1c(S(=O)(=O)[C@@H](C)N(C)C)cnnc1N(C)C, C11H20N4O2S

Vibrational wavenumbers, cm⁻¹: 31, 42, 48, 72, 102, 112, 148, 164, 192, 204, 220, 221, 235, 240, 246, 252, 268, 271, 287, 298, 306, 330, 347, 354, 391, 405, 436, 485, 526, 532, 560, 574, 597, 649, 654, 748, 785, 808, 827, 859, 937, 968, 976, 1030, 1050, 1054, 1075, 1078, 1096, 1105, 1121, 1123, 1125, 1168, 1180, 1189, 1191, 1214, 1234, 1248, 1259, 1291, 1301, 1325, 1366, 1382, 1398, 1408, 1418, 1436, 1447, 1448, 1476, 1478, 1485, 1489, 1493, 1495, 1495, 1503, 1507, 1510, 1513, 1518, 1526, 1532, 1578, 1603, 2958, 2976, 2994, 3018, 3052, 3059, 3069, 3079, 3094, 3096, 3098, 3126, 3131, 3133, 3148, 3154, 3154, 3154, 3163, 3221
Zero-point energy: 835 kJ/mol
Entropy at 298.15 K (vibrations below 60 cm^-1 counted as 60): 591.7 J/(mol K)
Rotational constants (GHz): 0.704, 0.252, 0.232

38
C11H20N4O2S
C 0.078 1.500 -1.599
C -0.430 1.245 -0.210
C 0.290 0.626 0.791
S 1.997 0.164 0.620
O 2.515 -0.025 1.945
O 2.645 1.081 -0.274
C 1.906 -1.448 -0.194
C 3.326 -1.923 -0.476
N 1.044 -2.306 0.586
C 1.706 -3.055 1.645
C 0.232 -3.176 -0.247
C -0.335 0.314 2.005
N -1.612 0.555 2.234
N -2.322 1.202 1.305
C -1.768 1.570 0.155
N -2.594 2.239 -0.756
C -2.174 3.602 -1.065
C -4.017 2.196 -0.447
H 0.674 2.410 -1.642
H 0.727 0.697 -1.935
H -0.766 1.591 -2.277
H 1.399 -1.230 -1.136
H 3.289 -2.890 -0.977
H 3.896 -2.027 0.445
H 3.838 -1.213 -1.121
H 0.940 -3.507 2.272
H 2.348 -3.857 1.258
H 2.301 -2.385 2.259
H -0.473 -3.712 0.386
H 0.827 -3.917 -0.799
H -0.338 -2.581 -0.960
H 0.218 -0.164 2.799
H -2.407 4.284 -0.239
H -1.108 3.650 -1.257
H -2.701 3.942 -1.956
H -4.267 2.772 0.447
H -4.329 1.169 -0.285
H -4.551 2.608 -1.302

## CC(C)[C@@H]1C=CCC[C@@H]1C(N)=O, C10H17NO

Vibrational wavenumbers, cm⁻¹: 36, 74, 106, 154, 177, 212, 222, 265, 281, 287, 307, 337, 347, 425, 444, 449, 520, 544, 625, 646, 667, 758, 785, 807, 867, 886, 905, 935, 965, 970, 981, 995, 1026, 1040, 1089, 1106, 1115, 1153, 1159, 1193, 1205, 1214, 1262, 1284, 1306, 1322, 1356, 1360, 1372, 1378, 1390, 1407, 1410, 1426, 1438, 1483, 1494, 1498, 1504, 1514, 1524, 1622, 1690, 1746, 2968, 3025, 3027, 3030, 3037, 3039, 3069, 3095, 3097, 3097, 3105, 3120, 3125, 3152, 3177, 3579, 3724
Zero-point energy: 679 kJ/mol
Entropy at 298.15 K (vibrations below 60 cm^-1 counted as 60): 453.7 J/(mol K)
Rotational constants (GHz): 1.175, 0.878, 0.633

29
C10H17NO
C 1.985 -0.125 1.691
C 0.462 -0.175 1.616
C -0.120 0.415 2.897
C -0.067 0.571 0.374
C -1.554 0.396 0.186
C -2.161 0.349 -1.005
C -1.431 0.470 -2.309
C 0.001 0.953 -2.110
C 0.700 0.271 -0.925
C 0.957 -1.197 -1.246
N -0.042 -2.081 -0.993
O 2.016 -1.551 -1.736
H 2.330 -0.595 2.612
H 2.330 0.912 1.700
H 2.465 -0.635 0.858
H 0.156 -1.222 1.544
H 0.239 -0.136 3.765
H -1.208 0.391 2.920
H 0.195 1.455 3.009
H 0.110 1.638 0.574
H -2.163 0.317 1.078
H -3.236 0.212 -1.042
H -1.968 1.160 -2.963
H -1.442 -0.497 -2.821
H -0.012 2.026 -1.905
H 0.587 0.803 -3.017
H 1.700 0.692 -0.847
H -0.935 -1.779 -0.649
H 0.104 -3.038 -1.258